A relaxed molecule, computed positions (Å). Atoms in the order of the SMILES, hydrogens last

# N#CCNC(=O)NOC(F)(F)F

atom,x (Å),y (Å),z (Å)
N1,-3.149,-2.190,-1.022
C2,-2.735,-1.123,-0.868
C3,-2.174,0.227,-0.698
N4,-0.777,0.206,-0.340
C5,-0.444,0.174,0.976
O6,-1.217,0.304,1.897
N7,0.936,0.079,1.250
O8,1.678,-0.535,0.207
C9,2.719,0.287,-0.140
F10,2.296,1.458,-0.593
F11,3.369,-0.339,-1.099
F12,3.536,0.507,0.876
H13,-2.307,0.780,-1.625
H14,-2.717,0.737,0.095
H15,-0.101,-0.114,-1.010
H16,1.088,-0.457,2.095